# Isomers (calculated, isolated molecules, 298.15 K)

## C3H4FNO2 (±0.3 kcal/mol)

{"isomer": "C=NOC(=O)CF", "relative_enthalpy_kcal_per_mol": 32.9}
{"isomer": "O=[N+]([O-])C/C=C\\F", "relative_enthalpy_kcal_per_mol": 66.5}
{"isomer": "O=CC/C(F)=N/O", "relative_enthalpy_kcal_per_mol": 34.2}
{"isomer": "O=[N+]([O-])[C@H]1C[C@@H]1F", "relative_enthalpy_kcal_per_mol": 74.4}
{"isomer": "N#C[C@](O)(F)CO", "relative_enthalpy_kcal_per_mol": 0.0}

## C5H8O4 (±0.19 kcal/mol)

{"isomer": "CC(=O)[C@H](O)[C@H](O)C=O", "relative_enthalpy_kcal_per_mol": 0.0}
{"isomer": "CC(=O)[C@H](O)[C@@H](O)C=O", "relative_enthalpy_kcal_per_mol": 0.3}

## C8H10N2O2 (±0.2 kcal/mol)

{"isomer": "C=C[C@H](CC(=O)O)N/C=C\\C#N", "relative_enthalpy_kcal_per_mol": 0.0}
{"isomer": "C=C[C@H](CC(=O)O)N/C=C/C#N", "relative_enthalpy_kcal_per_mol": 0.7}

## C19H24N2O3 (±1 kcal/mol)

{"isomer": "C#CC[C@]12NCC[C@]1(O)CCC[C@H](OC(=O)n1cccc1)[C@@H]2C=C", "relative_enthalpy_kcal_per_mol": 61.0}
{"isomer": "CCO[C@H]1CCc2ccc(/C=C(\\c3onnc3O)C(C)C)cc2C1", "relative_enthalpy_kcal_per_mol": 55.3}
{"isomer": "CC(=O)N[C@]1(CCc2ccccc2)CCC[C@@H](O)c2oncc2C1", "relative_enthalpy_kcal_per_mol": 24.1}
{"isomer": "CCOc1cnc(OC)c2cccc(C(=O)NC3CCCCC3)c12", "relative_enthalpy_kcal_per_mol": 0.0}
{"isomer": "CC(=O)[C@]1(CO)CCc2c(/C=C/[C@H]3CCNC3)cc(C(N)=O)cc21", "relative_enthalpy_kcal_per_mol": 5.5}

## C15H14N4O (±0.3 kcal/mol)

{"isomer": "C[C@H](c1cnn[nH]1)c1cccc2c(/C=N\\O)cccc12", "relative_enthalpy_kcal_per_mol": 2.0}
{"isomer": "C[C@H](c1cnn[nH]1)c1cccc2c(/C=N/O)cccc12", "relative_enthalpy_kcal_per_mol": 0.0}

## C8H14BrNO (±0.2 kcal/mol)

{"isomer": "C=C[C@H](OC/C=C/Br)N(C)C", "relative_enthalpy_kcal_per_mol": 0.0}
{"isomer": "C=C[C@H](OC/C=C\\Br)N(C)C", "relative_enthalpy_kcal_per_mol": 0.0}